Electron affinities of radicals, calculated (gas phase, 298.15 K, ±0.6 kcal/mol)

radical,anion,electron affinity (kcal/mol)
[C]#Cc1c[nH]c2cc(C(C)C)ccc12,[C-]#Cc1c[nH]c2cc(C(C)C)ccc12,62.8
C#CC1=C[N]c2cc(C(C)C)ccc21,C#Cc1c[n-]c2cc(C(C)C)ccc12,60.5